Calculated positions (nm), relaxed molecules. Atoms in no particular order

{"atoms": ["C", "F", "C", "O", "H", "S", "H", "H", "H", "H", "C", "H", "O", "N", "C", "F", "H"],
 "positions": [[-0.1248, -0.0612, -0.0539], [-0.2397, 0.1097, 0.0581], [-0.2117, -0.0237, 0.0637], [0.0266, -0.0511, -0.2717], [0.2034, 0.157, 0.0921], [0.1286, -0.0653, 0.0544], [0.3312, 0.0348, 0.116], [-0.0049, 0.1187, -0.021], [-0.1071, -0.1687, -0.0518], [-0.1809, -0.0393, -0.1448], [0.2494, 0.0669, 0.0521], [0.2839, 0.0817, -0.0501], [0.0666, -0.065, 0.1888], [0.0723, 0.0242, -0.1894], [0.0053, 0.016, -0.0565], [-0.33, -0.0896, 0.0531], [-0.168, -0.0451, 0.1607]]}

SMILES: C[S@@](=O)[C@H](CC(F)F)N=O


{"atoms": ["C", "H", "H", "O", "H", "H", "C", "H", "H", "H", "C", "C", "C", "H", "C", "C", "H", "C", "H", "C", "H", "H", "H", "H", "H", "Si", "H", "H", "C", "H", "C", "H", "H"],
 "positions": [[-0.0908, -0.0755, -0.1108], [-0.2129, 0.149, -0.1065], [-0.3843, 0.1124, -0.426], [0.0083, 0.0265, -0.1168], [-0.2542, 0.0141, -0.4935], [0.3475, -0.123, 0.3852], [0.0885, 0.0694, 0.4011], [0.2154, -0.2223, 0.3242], [0.1532, 0.0887, 0.4869], [0.3754, 0.1706, 0.2877], [0.0829, 0.043, -0.005], [-0.2511, 0.0317, -0.2794], [-0.1634, -0.0805, -0.242], [-0.1988, -0.1988, -0.4147], [-0.266, 0.1386, -0.1999], [-0.3241, 0.0232, -0.4104], [0.3457, -0.1739, 0.216], [0.0748, -0.0233, 0.1113], [0.2561, 0.2414, 0.1792], [-0.1479, -0.1884, -0.3201], [0.0161, -0.0068, 0.4306], [-0.3899, -0.0637, -0.4133], [0.3694, 0.1198, 0.1192], [-0.1598, -0.0543, -0.0286], [-0.3316, 0.2197, -0.2288], [0.1882, 0.0138, 0.2531], [-0.0427, -0.1716, -0.0912], [-0.0828, -0.2693, -0.2899], [0.283, -0.1406, 0.2989], [0.1553, 0.1216, -0.0218], [0.308, 0.1489, 0.2046], [0.0333, 0.1609, 0.379], [0.0001, -0.1011, 0.1221]]}

SMILES: C=C(C)C(=C)CO/C=C/[Si](C)(C)C


{"atoms": ["C", "H", "H", "C", "C", "C", "H", "N", "C", "C", "H", "C", "H", "O", "H", "O", "H", "H", "C", "O", "H", "C", "C"],
 "positions": [[0.1281, 0.0805, -0.0857], [0.3665, 0.1217, -0.4865], [-0.0197, -0.0674, -0.1093], [0.2868, 0.1417, -0.2768], [0.1843, 0.0735, -0.2175], [-0.1305, -0.0605, 0.1367], [-0.3391, -0.1956, 0.2627], [-0.3312, -0.1036, 0.4524], [0.2005, -0.0027, -0.4219], [-0.0278, 0.0147, 0.0911], [-0.1768, -0.1331, 0.0709], [0.0254, 0.0046, -0.042], [-0.1359, 0.024, 0.3376], [0.1308, -0.0156, -0.3061], [0.3467, 0.2179, -0.2303], [-0.4259, -0.1744, 0.4853], [0.0177, 0.0872, 0.158], [0.1699, -0.0671, -0.5023], [-0.1815, -0.0478, 0.2705], [-0.2762, -0.022, 0.5253], [0.174, 0.1527, -0.0193], [-0.2836, -0.1208, 0.3169], [0.2971, 0.0918, -0.41]]}

SMILES: O=[N+]([O-])/C=C/C=C/C=C/c1ccco1


{"atoms": ["H", "H", "H", "C", "H", "H", "N", "H", "Si", "O", "C", "C", "C", "C", "H", "O", "C", "O", "H", "H"],
 "positions": [[-0.2169, -0.1829, -0.2247], [0.0977, 0.1506, 0.1702], [0.2227, 0.169, -0.0651], [-0.0151, -0.0118, 0.2444], [-0.0543, 0.2144, -0.1816], [-0.2763, 0.0798, -0.2683], [-0.0533, -0.1251, 0.1823], [0.0021, -0.1644, 0.1087], [0.1853, 0.0264, -0.0588], [-0.0787, 0.0433, 0.3322], [0.1175, 0.0472, 0.1996], [-0.0704, 0.108, -0.1814], [-0.1605, -0.0933, -0.2061], [-0.1865, 0.0382, -0.2265], [-0.1413, -0.1662, 0.2074], [-0.0375, -0.1107, -0.1522], [0.0185, 0.0144, -0.1369], [0.1818, -0.026, 0.0967], [0.1828, 0.0493, 0.2867], [0.2821, -0.0607, -0.1264]]}

SMILES: NC(=O)CO[SiH2]c1ccco1


{"atoms": ["C", "H", "H", "C", "C", "H", "H", "C", "C", "H", "S", "C", "H", "C", "O", "H", "H", "C", "C", "C", "H", "H", "O", "O", "H", "H", "C", "H", "H", "C"],
 "positions": [[0.0229, 0.1112, -0.1126], [-0.0381, -0.2283, -0.1464], [0.1999, -0.2313, -0.1661], [-0.0295, 0.2964, 0.0344], [-0.0669, 0.1787, -0.0294], [0.1273, 0.44, 0.0658], [-0.0184, -0.0448, 0.0954], [0.1502, 0.1652, -0.1312], [-0.0329, -0.1429, 0.0493], [-0.1664, 0.1381, -0.016], [-0.2075, -0.1887, 0.0681], [0.1588, -0.1769, -0.0816], [-0.1528, -0.2043, 0.2985], [0.0983, 0.3485, 0.0162], [0.0477, -0.3001, 0.2187], [0.22, 0.1157, -0.1977], [-0.2019, -0.0376, 0.2505], [0.188, 0.2829, -0.0672], [0.0612, -0.2434, 0.114], [-0.2227, -0.144, 0.2409], [0.2183, -0.0876, -0.0625], [-0.1003, 0.3479, 0.0979], [-0.2836, -0.0874, -0.0095], [0.1676, -0.2627, 0.0337], [-0.1254, -0.0147, -0.1989], [0.0327, -0.0272, -0.2751], [-0.0184, -0.0173, -0.1791], [0.2869, 0.3234, -0.0832], [-0.3254, -0.165, 0.2695], [0.0106, -0.1436, -0.097]]}

SMILES: C[S@@](=O)[C@H]1C(=O)OC[C@@H]1Cc1ccccc1


{"atoms": ["C", "H", "C", "Cl", "C", "H", "C", "H", "C", "H", "C", "H", "C", "N", "H", "C", "C", "H", "H", "H", "H"],
 "positions": [[-0.0962, -0.1325, -0.1773], [-0.1569, -0.1914, -0.1078], [0.1454, 0.1461, -0.0889], [-0.1673, -0.0909, 0.3295], [0.0769, 0.0496, -0.1614], [-0.0577, -0.2795, -0.3142], [0.003, 0.1111, 0.2543], [0.057, -0.2654, -0.1998], [-0.0197, -0.0293, -0.0986], [-0.1653, -0.0819, -0.245], [0.0231, 0.0854, 0.1116], [0.0979, 0.0336, -0.2662], [-0.0456, -0.0113, 0.0368], [-0.0054, -0.2125, -0.2594], [0.0579, 0.1966, 0.2921], [-0.0686, 0.0493, 0.3488], [0.1184, 0.1641, 0.0461], [-0.12, -0.0733, 0.0842], [-0.0688, 0.0852, 0.4504], [0.1722, 0.2395, 0.1021], [0.2199, 0.2075, -0.1375]]}

SMILES: NCc1cccc(/C=C\Cl)c1


{"atoms": ["H", "H", "H", "C", "H", "H", "H", "C", "H", "H", "H", "C", "C", "O", "Cl", "H", "H", "C", "C", "C", "H", "H", "C", "C", "C", "H", "C", "H", "C"],
 "positions": [[-0.1072, 0.0517, -0.1738], [0.2679, 0.1008, 0.2712], [-0.4215, -0.3137, -0.0595], [0.2795, 0.1347, -0.0646], [0.3987, 0.3436, 0.1233], [0.1454, 0.041, -0.2031], [-0.5037, -0.2438, 0.0818], [0.0957, -0.0079, -0.0001], [-0.2532, -0.1559, -0.1837], [-0.3423, -0.0082, -0.1587], [-0.158, 0.075, -0.0068], [-0.0267, -0.0882, -0.0336], [0.132, 0.0092, 0.1331], [-0.2943, -0.109, 0.123], [0.0122, -0.2137, -0.1581], [-0.5247, -0.1734, -0.0809], [-0.0588, -0.1443, 0.0537], [0.1709, 0.0556, -0.0989], [-0.3353, -0.1326, 0.0114], [-0.2695, -0.0751, -0.1121], [0.3375, 0.1825, -0.1424], [0.0747, -0.0398, 0.2108], [0.2408, 0.0889, 0.1671], [-0.4548, -0.2211, -0.0123], [0.432, 0.2412, 0.1058], [0.4807, 0.2061, 0.1967], [0.3161, 0.153, 0.0689], [0.506, 0.2437, 0.026], [-0.1404, -0.0003, -0.0838]]}

SMILES: CC(=O)CC[C@@H](Cl)c1ccc(C)cc1


{"atoms": ["H", "H", "H", "C", "H", "C", "O", "H", "H", "H", "H", "H", "Si", "C", "Cl"],
 "positions": [[0.2122, 0.102, 0.0011], [-0.1337, 0.1425, 0.0563], [-0.2546, -0.071, 0.0935], [-0.1837, -0.034, 0.1668], [0.0912, -0.1241, -0.2611], [0.1704, -0.0851, -0.1974], [-0.0129, -0.0181, 0.0054], [-0.1347, -0.1176, 0.2157], [0.2497, -0.0465, -0.2615], [0.211, -0.1675, -0.1388], [0.0506, 0.1613, -0.1645], [-0.0139, 0.0963, 0.1784], [0.106, 0.0482, -0.0869], [-0.0824, 0.0578, 0.1024], [-0.2752, 0.0556, 0.2906]]}

SMILES: C[SiH2]OCCCl